Calculated enthalpies of homolysis (isolated molecules, 298.15 K, some bonds left out, ±0.5 kcal/mol)

CC(=O)NC1CN1S(C)=O

bond  radicals formed               enthalpy of homolysis (kcal/mol)
N-S   CC(=O)NC1C[N]1 + C[S]=O       55.9
C-S   CC(=O)NC1CN1[S]=O + [CH3]     57.5
C-C   [CH3] + CS(=O)N1CC1N[C]=O     89.7
C-N   C[C]=O + CS(=O)N1CC1[NH]      93.8
C-H   [CH2]C(=O)NC1CN1S(C)=O + [H]  98.4
C-N   CC([NH])=O + CS(=O)N1[CH]C1   104.0
C-H   CC(=O)NC1[CH]N1S(C)=O + [H]   104.2
C-H   [CH2]S(=O)N1CC1NC(C)=O + [H]  104.3
N-H   CC(=O)[N]C1CN1S(C)=O + [H]    105.4
C-H   CC(=O)N[C]1CN1S(C)=O + [H]    105.6

CC(=O)NN1CC1

bond  radicals formed         enthalpy of homolysis (kcal/mol)
N-N   CC([NH])=O + C1C[N]1    66.3
C-N   C[C]=O + [NH]N1CC1      79.7
C-C   [CH3] + O=[C]NN1CC1     86.5
N-H   CC(=O)[N]N1CC1 + [H]    88.3
C-H   [CH2]C(=O)NN1CC1 + [H]  98.1
C-H   CC(=O)NN1[CH]C1 + [H]   105.7

CC(=O)NN1CC1CO

bond  radicals formed           enthalpy of homolysis (kcal/mol)
N-N   CC([NH])=O + OCC1C[N]1    70.5
C-N   C[C]=O + [NH]N1CC1CO      81.9
N-H   CC(=O)[N]N1CC1CO + [H]    88.7
C-C   [CH3] + O=[C]NN1CC1CO     89.6
C-H   CC(=O)NN1CC1[CH]O + [H]   93.3
C-O   [CH2]C1CN1NC(C)=O + [OH]  95.7
C-C   CC(=O)NN1[CH]C1 + [CH2]O  98.3
C-H   [CH2]C(=O)NN1CC1CO + [H]  99.7
C-H   CC(=O)NN1[CH]C1CO + [H]   105.9
C-H   CC(=O)NN1C[C]1CO + [H]    106.6
O-H   CC(=O)NN1CC1C[O] + [H]    108.6

CC(=O)NN1CC1N(C)C

bond  radicals formed              enthalpy of homolysis (kcal/mol)
N-N   CC([NH])=O + CN(C)C1C[N]1    69.5
C-N   C[N]C1CN1NC(C)=O + [CH3]     77.1
C-N   C[C]=O + CN(C)C1CN1[NH]      81.0
C-C   [CH3] + CN(C)C1CN1N[C]=O     88.6
N-H   CC(=O)[N]N1CC1N(C)C + [H]    88.7
C-N   CC(=O)NN1[CH]C1 + C[N]C      90.4
C-H   [CH2]N(C)C1CN1NC(C)=O + [H]  93.4
C-H   CC(=O)NN1C[C]1N(C)C + [H]    98.0
C-H   [CH2]C(=O)NN1CC1N(C)C + [H]  98.2
C-H   CC(=O)NN1[CH]C1N(C)C + [H]   104.6

CC(=O)OC1CN1[Si](C)(C)C

bond  radicals formed                    enthalpy of homolysis (kcal/mol)
C-Si  CC(=O)OC1CN1[Si](C)C + [CH3]       92.5
C-C   [CH3] + C[Si](C)(C)N1CC1O[C]=O     94.8
C-O   CC([O])=O + C[Si](C)(C)N1[CH]C1    95.2
C-H   [CH2]C(=O)OC1CN1[Si](C)(C)C + [H]  98.5
C-H   [CH2][Si](C)(C)N1CC1OC(C)=O + [H]  101.0
C-H   CC(=O)OC1[CH]N1[Si](C)(C)C + [H]   101.4
N-Si  CC(=O)OC1C[N]1 + C[Si](C)C         103.4
C-H   CC(=O)O[C]1CN1[Si](C)(C)C + [H]    104.3

CC(=O)ON1CC1C(C)=O

bond  radicals formed               enthalpy of homolysis (kcal/mol)
N-O   CC([O])=O + CC(=O)C1C[N]1     51.8
C-O   C[C]=O + CC(=O)C1CN1[O]       79.8
C-C   CC(=O)ON1CC1[C]=O + [CH3]     87.8
C-C   CC(=O)ON1[CH]C1 + C[C]=O      90.9
C-C   [CH3] + CC(=O)C1CN1O[C]=O     92.9
C-H   [CH2]C(=O)C1CN1OC(C)=O + [H]  96.5
C-H   [CH2]C(=O)ON1CC1C(C)=O + [H]  98.5
C-H   CC(=O)ON1C[C]1C(C)=O + [H]    102.1
C-H   CC(=O)ON1[CH]C1C(C)=O + [H]   105.5

CC(C)(C)N1CC1C(=O)O

bond  radicals formed                enthalpy of homolysis (kcal/mol)
C-N   C[C](C)C + O=C(O)C1C[N]1       79.8
C-C   [CH3] + C[C](C)N1CC1C(=O)O     84.0
C-C   CC(C)(C)N1[CH]C1 + O=[C]O      98.2
C-H   CC(C)(C)N1C[C]1C(=O)O + [H]    99.8
C-H   [CH2]C(C)(C)N1CC1C(=O)O + [H]  101.6
C-H   CC(C)(C)N1[CH]C1C(=O)O + [H]   104.3
O-H   CC(C)(C)N1CC1C([O])=O + [H]    111.2
C-O   CC(C)(C)N1CC1[C]=O + [OH]      111.2

CC(C)C1CN1O

bond  radicals formed        enthalpy of homolysis (kcal/mol)
N-O   CC(C)C1C[N]1 + [OH]    60.7
O-H   CC(C)C1CN1[O] + [H]    86.2
C-C   [CH3] + C[CH]C1CN1O    86.6
C-C   C[CH]C + ON1[CH]C1     95.4
C-H   C[C](C)C1CN1O + [H]    95.7
C-H   [CH2]C(C)C1CN1O + [H]  101.9
C-H   CC(C)[C]1CN1O + [H]    103.5
C-H   CC(C)C1[CH]N1O + [H]   104.8